Distorted molecules: calculated positions (Å) and forces (eV/Å, ±0.009); atoms in the order of the SMILES, hydrogens last

C#C[C@H]1C=C1B(O)O:

Energy above the relaxed shape: 0.630 eV

atom x y z Fx Fy Fz
C1 -0.652 1.772 -2.183 -0.073 0.016 -0.089
C2 0.068 1.392 -1.292 0.057 -0.050 0.068
C3 0.904 0.880 -0.228 -0.005 0.000 -0.017
C4 0.487 1.021 1.199 -0.014 0.024 0.021
C5 0.319 -0.174 0.719 0.018 0.002 0.070
B6 -0.291 -1.604 0.667 0.063 0.263 -0.176
O7 -0.867 -2.046 -0.476 -0.042 3.272 -3.897
O8 -0.278 -2.453 1.724 -0.022 -0.061 0.019
H9 -1.277 2.129 -2.964 0.012 -0.003 0.018
H10 1.958 0.821 -0.469 0.008 0.002 -0.005
H11 0.323 1.733 1.986 0.007 -0.003 -0.010
H12 -0.842 -1.258 -1.315 -0.009 -3.462 4.006
H13 0.153 -2.081 2.493 0.001 0.003 -0.007

Bond to hydrogen, length, relaxed length, force on H away from its neighbour:
C1–H9 1.062 1.062 -0.021
C3–H10 1.083 1.083 0.009
C4–H11 1.074 1.074 -0.010
O7–H12 1.151 0.960 -5.289
O8–H13 0.957 0.957 -0.004

CC(=O)O/C=C(/O)C[N+](=O)[O-]:

Energy above the relaxed shape: 7.321 eV

atom x y z Fx Fy Fz
C1 2.444 -1.194 -1.638 4.055 -11.840 -1.384
C2 2.103 -0.018 -1.250 -6.205 9.702 3.567
O3 2.611 1.046 -1.397 0.350 -0.003 0.211
O4 0.717 -0.054 -0.565 3.658 -4.425 -2.287
C5 0.152 1.018 -0.161 1.742 4.866 1.383
C6 -1.081 1.029 0.392 8.925 -12.059 -2.538
O7 -1.650 1.990 0.639 -10.368 15.589 7.542
C8 -1.821 -0.166 0.633 0.593 -8.905 -4.573
N9 -2.122 -0.655 2.017 7.201 -7.889 -11.196
O10 -2.357 0.237 2.580 -5.420 11.788 12.240
O11 -1.559 -1.693 2.275 -0.929 -1.979 2.439
H12 1.830 -1.816 -2.350 0.201 1.201 0.821
H13 3.459 -1.109 -2.058 -0.430 -0.261 0.006
H14 2.578 -1.949 -0.691 -0.450 1.833 -2.055
H15 0.926 1.946 -0.157 -2.533 -1.654 -0.255
H16 -2.202 1.972 1.629 2.305 -0.035 -3.989
H17 -2.755 -0.076 0.140 -1.128 -0.010 -0.460
H18 -1.267 -1.334 0.210 -1.565 4.078 0.525

Bond to hydrogen, length, relaxed length, force on H away from its neighbour:
C1–H12 1.127 1.088 -1.291
C1–H13 1.102 1.083 -0.419
C1–H14 1.219 1.087 -2.782
C5–H15 1.208 1.079 -2.893
O7–H16 1.134 0.966 -4.605
C8–H17 1.060 1.090 1.207
C8–H18 1.360 1.082 -4.303